**Calculated vibrations (gas phase, harmonic)**

**CC(=O)CC(=O)N(C)CO, C6H11NO3**

Frequencies (harmonic, cm-1): 15, 51, 63, 84, 131, 172, 181, 202, 287, 369, 445, 472, 483, 515, 557, 621, 646, 729, 784, 842, 932, 970, 1021, 1036, 1056, 1090, 1119, 1152, 1184, 1237, 1280, 1292, 1302, 1398, 1410, 1438, 1460, 1469, 1474, 1481, 1488, 1500, 1526, 1536, 1712, 1760, 3041, 3051, 3082, 3105, 3113, 3122, 3133, 3170, 3173, 3179, 3694
Zero-point energy: 109.8 kcal/mol
Entropy at 298.15 K (vibrations below 60 cm^-1 counted as 60): 442.6 J/(mol K)
Rotational constants (GHz): 1.864, 1.098, 0.797

**CC(=O)CC(=O)N(C)CS(C)(=O)=O, C7H13NO4S**

Frequencies (harmonic, cm-1): 34, 48, 66, 85, 94, 107, 124, 160, 181, 209, 234, 255, 287, 298, 346, 377, 416, 460, 461, 488, 536, 544, 605, 692, 705, 796, 802, 859, 877, 921, 978, 984, 999, 1033, 1057, 1141, 1150, 1166, 1191, 1194, 1261, 1326, 1331, 1345, 1362, 1374, 1400, 1429, 1435, 1453, 1463, 1471, 1474, 1485, 1491, 1508, 1533, 1727, 1776, 3042, 3045, 3059, 3062, 3075, 3116, 3123, 3129, 3161, 3166, 3168, 3171, 3180
Zero-point energy: 130.2 kcal/mol
Entropy at 298.15 K (vibrations below 60 cm^-1 counted as 60): 515.3 J/(mol K)
Rotational constants (GHz): 1.381, 0.421, 0.411